Geometry and vibrations, calculated (gas phase, Å, at the energy minimum):

FC(F)C[P@@H]Oc1ccccc1, C8H9F2OP:

Frequencies (harmonic, cm-1): 23, 31, 55, 70, 139, 166, 248, 269, 372, 391, 418, 461, 506, 559, 567, 620, 699, 714, 736, 768, 791, 829, 892, 904, 947, 959, 978, 999, 1019, 1027, 1045, 1093, 1100, 1142, 1171, 1191, 1225, 1267, 1276, 1320, 1354, 1398, 1423, 1449, 1490, 1531, 1639, 1648, 2360, 3060, 3117, 3134, 3182, 3189, 3198, 3207, 3214
Zero-point energy: 410.2 kJ/mol
Entropy at 298.15 K (vibrations below 60 cm^-1 counted as 60): 452.7 J/(mol K)
Rotational constants (GHz): 2.135, 0.346, 0.323

21
FC(F)C[P@@H]Oc1ccccc1 C8H9F2OP
F 0.8970 -1.9854 3.2990
C 1.8621 -1.5122 2.4658
F 3.0540 -1.9517 2.9587
C 1.8488 -0.0070 2.4547
P 0.3657 0.7698 1.7117
O 0.4340 -0.0960 0.2932
C -0.3819 0.2327 -0.7612
C -1.6135 0.8528 -0.5900
C -2.3952 1.1346 -1.7079
C -1.9591 0.7900 -2.9799
C -0.7273 0.1590 -3.1352
C 0.0653 -0.1186 -2.0310
H 1.7146 -1.9628 1.4878
H 1.9346 0.3476 3.4838
H 2.7206 0.3463 1.9046
H -0.5778 -0.0211 2.4170
H -1.9666 1.1099 0.3994
H -3.3510 1.6208 -1.5743
H -2.5717 1.0073 -3.8424
H -0.3791 -0.1147 -4.1210
H 1.0263 -0.6014 -2.1328

FC[P@@H]CCCl, C3H7ClFP:

Frequencies (harmonic, cm-1): 46, 86, 119, 201, 210, 280, 386, 642, 678, 721, 755, 776, 842, 961, 990, 1042, 1072, 1159, 1239, 1274, 1311, 1333, 1353, 1464, 1477, 1499, 2414, 3050, 3052, 3096, 3106, 3111, 3184
Zero-point energy: 256.8 kJ/mol
Entropy at 298.15 K (vibrations below 60 cm^-1 counted as 60): 375.0 J/(mol K)
Rotational constants (GHz): 4.084, 1.021, 0.855

13
FC[P@@H]CCCl C3H7ClFP
F -0.6246 0.1556 1.9693
C 0.6343 -0.4073 1.7723
P 1.5024 0.1365 0.2457
C 0.2940 -0.2712 -1.0890
C -1.0729 0.3710 -0.9890
Cl -2.0382 0.0111 -2.4574
H 1.2520 -0.1408 2.6300
H 0.5158 -1.4915 1.7526
H 1.2062 1.5101 0.3847
H 0.7686 0.0287 -2.0244
H 0.2040 -1.3583 -1.1255
H -1.6413 0.0034 -0.1439
H -1.0003 1.4528 -0.9254

FC[P@@H]Cc1ccccc1, C8H10FP:

Frequencies (harmonic, cm-1): 37, 56, 99, 136, 197, 263, 344, 381, 411, 483, 548, 628, 657, 693, 711, 741, 760, 805, 858, 869, 896, 939, 971, 989, 1006, 1018, 1039, 1050, 1089, 1146, 1174, 1200, 1214, 1259, 1271, 1332, 1349, 1364, 1471, 1476, 1489, 1532, 1632, 1653, 2404, 3058, 3060, 3119, 3123, 3172, 3177, 3188, 3198, 3209
Zero-point energy: 418.3 kJ/mol
Entropy at 298.15 K (vibrations below 60 cm^-1 counted as 60): 411.7 J/(mol K)
Rotational constants (GHz): 2.113, 0.725, 0.608

20
FC[P@@H]Cc1ccccc1 C8H10FP
F 2.9024 -1.1311 0.0263
C 2.6235 0.1114 -0.5403
P 2.0014 1.3473 0.6721
C 0.7081 0.3120 1.5088
C -0.4356 0.0499 0.5717
C -1.4101 1.0225 0.3420
C -2.4535 0.7854 -0.5443
C -2.5341 -0.4279 -1.2202
C -1.5639 -1.3997 -1.0047
C -0.5206 -1.1607 -0.1161
H 1.8729 -0.0395 -1.3162
H 3.5391 0.4852 -0.9975
H 3.0376 1.1557 1.6137
H 0.3702 0.8737 2.3800
H 1.1466 -0.6228 1.8515
H -1.3496 1.9696 0.8629
H -3.2045 1.5459 -0.7051
H -3.3465 -0.6140 -1.9081
H -1.6183 -2.3450 -1.5258
H 0.2350 -1.9177 0.0496